Computed bond lengths and angles (isolated molecules, atoms numbered as in the SMILES, hydrogens last):

C=CN1CSC[C@H](OC)[C@H]2N(/C=N/O)CC[C@]2(Br)[C@H]1C(C)(C)C:

| bond | length (Å) |
| --- | --- |
| C1=C2 | 1.342 |
| C2-N3 | 1.381 |
| N3-C4 | 1.434 |
| C4-S5 | 1.826 |
| S5-C6 | 1.802 |
| C6-C7 | 1.524 |
| C7-O8 | 1.420 |
| O8-C9 | 1.410 |
| C7-C10 | 1.537 |
| C10-N11 | 1.467 |
| N11-C12 | 1.374 |
| C12=N13 | 1.280 |
| N13-O14 | 1.420 |
| N11-C15 | 1.454 |
| C15-C16 | 1.516 |
| C16-C17 | 1.546 |
| C17-Br18 | 1.988 |
| C17-C19 | 1.561 |
| C19-C20 | 1.568 |
| C20-C21 | 1.531 |
| C20-C22 | 1.534 |
| C20-C23 | 1.529 |
| C19-N3 | 1.454 |
| C17-C10 | 1.573 |

| angle | value (degrees) |
| --- | --- |
| C1-C2-N3 | 127.1 |
| C2-N3-C4 | 117.7 |
| C2-N3-C19 | 119.0 |
| C4-N3-C19 | 123.3 |
| N3-C4-S5 | 115.6 |
| C4-S5-C6 | 99.5 |
| S5-C6-C7 | 115.9 |
| C6-C7-O8 | 108.3 |
| C6-C7-C10 | 119.4 |
| O8-C7-C10 | 103.3 |
| C7-O8-C9 | 113.1 |
| C7-C10-N11 | 106.6 |
| C7-C10-C17 | 121.3 |
| N11-C10-C17 | 104.9 |

C=CN1CSC[C@H](OC)[C@H]2N(/C=N/O)CC[C@@]2(Br)[C@H]1C(C)(C)C:

| bond | length (Å) |
| --- | --- |
| C1=C2 | 1.342 |
| C2-N3 | 1.383 |
| N3-C4 | 1.439 |
| C4-S5 | 1.819 |
| S5-C6 | 1.798 |
| C6-C7 | 1.533 |
| C7-O8 | 1.418 |
| O8-C9 | 1.416 |
| C7-C10 | 1.552 |
| C10-N11 | 1.448 |
| N11-C12 | 1.358 |
| C12=N13 | 1.283 |
| N13-O14 | 1.422 |
| N11-C15 | 1.448 |
| C15-C16 | 1.523 |
| C16-C17 | 1.532 |
| C17-Br18 | 1.994 |
| C17-C19 | 1.563 |
| C19-C20 | 1.589 |
| C20-C21 | 1.530 |
| C20-C22 | 1.537 |
| C20-C23 | 1.536 |
| C19-N3 | 1.465 |
| C17-C10 | 1.563 |

| angle | value (degrees) |
| --- | --- |
| C1-C2-N3 | 126.4 |
| C2-N3-C4 | 117.5 |
| C2-N3-C19 | 121.2 |
| C4-N3-C19 | 118.3 |
| N3-C4-S5 | 115.4 |
| C4-S5-C6 | 94.9 |
| S5-C6-C7 | 113.9 |
| C6-C7-O8 | 106.1 |
| C6-C7-C10 | 111.4 |
| O8-C7-C10 | 108.9 |
| C7-O8-C9 | 113.9 |
| C7-C10-N11 | 110.9 |
| C7-C10-C17 | 117.3 |
| N11-C10-C17 | 101.3 |

C=CN1CSC[C@H]2CC[C@H](Cl)S[C@H]21:

| bond | length (Å) |
| --- | --- |
| C1=C2 | 1.339 |
| C2-N3 | 1.402 |
| N3-C4 | 1.454 |
| C4-S5 | 1.796 |
| S5-C6 | 1.801 |
| C6-C7 | 1.526 |
| C7-C8 | 1.527 |
| C8-C9 | 1.526 |
| C9-C10 | 1.512 |
| C10-Cl11 | 1.782 |
| C10-S12 | 1.810 |
| S12-C13 | 1.814 |
| C13-N3 | 1.473 |
| C13-C7 | 1.536 |

| angle | value (degrees) |
| --- | --- |
| C1-C2-N3 | 127.8 |
| C2-N3-C4 | 113.5 |
| C2-N3-C13 | 116.5 |
| C4-N3-C13 | 112.4 |
| N3-C4-S5 | 114.3 |
| C4-S5-C6 | 95.8 |
| S5-C6-C7 | 111.7 |
| C6-C7-C8 | 111.9 |
| C6-C7-C13 | 110.9 |
| C8-C7-C13 | 112.5 |
| C7-C8-C9 | 113.4 |
| C8-C9-C10 | 111.1 |
| C9-C10-Cl11 | 110.9 |
| C9-C10-S12 | 112.2 |

C=CN1CSC[C@H]2CC[C@H](Cl)S[C@@H]21:

| bond | length (Å) |
| --- | --- |
| C1=C2 | 1.337 |
| C2-N3 | 1.398 |
| N3-C4 | 1.436 |
| C4-S5 | 1.824 |
| S5-C6 | 1.807 |
| C6-C7 | 1.532 |
| C7-C8 | 1.528 |
| C8-C9 | 1.523 |
| C9-C10 | 1.512 |
| C10-Cl11 | 1.782 |
| C10-S12 | 1.807 |
| S12-C13 | 1.826 |
| C13-N3 | 1.458 |
| C13-C7 | 1.532 |

| angle | value (degrees) |
| --- | --- |
| C1-C2-N3 | 127.0 |
| C2-N3-C4 | 117.3 |
| C2-N3-C13 | 118.2 |
| C4-N3-C13 | 111.7 |
| N3-C4-S5 | 113.1 |
| C4-S5-C6 | 95.2 |
| S5-C6-C7 | 114.7 |
| C6-C7-C8 | 108.0 |
| C6-C7-C13 | 109.5 |
| C8-C7-C13 | 112.0 |
| C7-C8-C9 | 114.5 |
| C8-C9-C10 | 110.6 |
| C9-C10-Cl11 | 110.9 |
| C9-C10-S12 | 112.6 |

C=CNC(=O)[C@H](C)O/C(=N\O)c1nnc(OC(F)(F)F)o1:

| bond | length (Å) |
| --- | --- |
| C1=C2 | 1.333 |
| C2-N3 | 1.396 |
| N3-C4 | 1.355 |
| C4=O5 | 1.218 |
| C4-C6 | 1.526 |
| C6-C7 | 1.510 |
| C6-O8 | 1.451 |
| O8-C9 | 1.339 |
| C9=N10 | 1.280 |
| N10-O11 | 1.388 |
| C9-C12 | 1.461 |
| C12:N13 | 1.290 |
| N13:N14 | 1.401 |
| N14:C15 | 1.284 |
| C15-O16 | 1.334 |
| O16-C17 | 1.382 |
| C17-F18 | 1.317 |
| C17-F19 | 1.313 |
| C17-F20 | 1.317 |
| C15:O21 | 1.340 |
| O21:C12 | 1.359 |

| angle | value (degrees) |
| --- | --- |
| C1-C2-N3 | 123.0 |
| C2-N3-C4 | 121.9 |
| N3-C4-O5 | 124.6 |
| N3-C4-C6 | 116.8 |
| O5-C4-C6 | 118.6 |
| C4-C6-C7 | 110.9 |
| C4-C6-O8 | 110.6 |
| C7-C6-O8 | 108.1 |
| C6-O8-C9 | 118.5 |
| O8-C9-N10 | 129.3 |
| O8-C9-C12 | 113.2 |
| N10-C9-C12 | 117.4 |
| C9-N10-O11 | 111.6 |
| C9-C12-N13 | 125.9 |

C=CNC(=O)[C@H](SC)c1nnc(NC(=O)c2cnsn2)[nH]1:

| bond | length (Å) |
| --- | --- |
| C1=C2 | 1.333 |
| C2-N3 | 1.395 |
| N3-C4 | 1.355 |
| C4=O5 | 1.215 |
| C4-C6 | 1.548 |
| C6-S7 | 1.809 |
| S7-C8 | 1.801 |
| C6-C9 | 1.503 |
| C9:N10 | 1.310 |
| N10:N11 | 1.381 |
| N11:C12 | 1.305 |
| C12-N13 | 1.381 |
| N13-C14 | 1.359 |
| C14=O15 | 1.220 |
| C14-C16 | 1.485 |
| C16:C17 | 1.416 |
| C17:N18 | 1.322 |
| N18:S19 | 1.625 |
| S19:N20 | 1.621 |
| C12:N21 | 1.353 |
| N21:C9 | 1.364 |
| N20:C16 | 1.325 |

| angle | value (degrees) |
| --- | --- |
| C1-C2-N3 | 123.1 |
| C2-N3-C4 | 121.7 |
| N3-C4-O5 | 124.0 |
| N3-C4-C6 | 116.1 |
| O5-C4-C6 | 119.8 |
| C4-C6-S7 | 111.1 |
| C4-C6-C9 | 117.2 |
| S7-C6-C9 | 111.2 |
| C6-S7-C8 | 99.2 |
| C6-C9-N10 | 127.7 |
| C6-C9-N21 | 122.7 |
| N10-C9-N21 | 109.5 |
| C9-N10-N11 | 108.4 |
| N10-N11-C12 | 105.7 |